**Proton affinities, calculated (isolated molecules, 298.15 K, ±0.5 kcal/mol)**

**O=CCOC(=O)C(O)F**

{"ion_formed": "O=CCOC(=[OH+])C(O)F", "atom": "O", "proton_affinity_kcal_per_mol": 189.7}
{"ion_formed": "O=CC[OH+]C(=O)C(O)F", "atom": "O", "proton_affinity_kcal_per_mol": 174.9}

**CNc1cnns1**

{"ion_formed": "CNc1c[nH+]ns1", "atom": "N", "proton_affinity_kcal_per_mol": 218.5}
{"ion_formed": "CNc1cn[nH+]s1", "atom": "N", "proton_affinity_kcal_per_mol": 218.2}
{"ion_formed": "C[NH2+]c1cnns1", "atom": "N", "proton_affinity_kcal_per_mol": 196.2}